**Vibrations (computed, isolated molecules, harmonic)**

CSCC(=O)C(=O)CS, C5H8O2S2

Harmonic vibrations (cm^-1): 32, 64, 82, 104, 137, 175, 179, 243, 279, 295, 376, 440, 513, 548, 638, 706, 745, 750, 781, 852, 892, 970, 987, 1016, 1076, 1154, 1208, 1236, 1257, 1335, 1364, 1447, 1456, 1474, 1492, 1746, 1768, 2715, 3046, 3091, 3094, 3138, 3151, 3166, 3169
Zero-point energy: 325 kJ/mol
Entropy at 298.15 K (vibrations below 60 cm^-1 counted as 60): 440.6 J/(mol K)
Rotational constants (GHz): 2.520, 0.607, 0.546

CSCC(=O)C(=O)Cc1ccc(F)cc1, C11H11FO2S

Harmonic vibrations (cm^-1): 33, 44, 50, 72, 77, 104, 127, 148, 165, 234, 266, 300, 338, 372, 406, 420, 424, 482, 519, 546, 548, 644, 679, 686, 726, 736, 770, 816, 831, 849, 867, 898, 938, 957, 978, 984, 1008, 1036, 1062, 1113, 1153, 1178, 1202, 1223, 1235, 1266, 1303, 1319, 1326, 1346, 1365, 1444, 1449, 1464, 1472, 1485, 1552, 1643, 1658, 1752, 1766, 3045, 3070, 3082, 3131, 3138, 3146, 3157, 3183, 3193, 3216, 3217
Zero-point energy: 517 kJ/mol
Entropy at 298.15 K (vibrations below 60 cm^-1 counted as 60): 517.3 J/(mol K)
Rotational constants (GHz): 0.818, 0.405, 0.345

CSCC(=O)C(=O)Cc1ccncc1, C10H11NO2S

Harmonic vibrations (cm^-1): 24, 48, 51, 75, 83, 103, 127, 155, 189, 261, 271, 317, 367, 383, 418, 471, 523, 552, 581, 676, 686, 697, 735, 758, 791, 821, 865, 886, 898, 937, 979, 985, 1003, 1007, 1009, 1060, 1094, 1107, 1150, 1196, 1230, 1233, 1243, 1268, 1306, 1328, 1366, 1372, 1444, 1446, 1464, 1471, 1486, 1531, 1611, 1646, 1753, 1769, 3048, 3071, 3084, 3135, 3141, 3150, 3159, 3173, 3174, 3192, 3200
Zero-point energy: 507 kJ/mol
Entropy at 298.15 K (vibrations below 60 cm^-1 counted as 60): 500.3 J/(mol K)
Rotational constants (GHz): 0.868, 0.540, 0.448